Bond dissociation enthalpies (computed, gas phase, 298.15 K, machine-learned potential, ±0.4 kcal/mol):

**SC1CCCCN1**

bond: radicals formed | bond dissociation enthalpy (kcal/mol)
C-H: SC1CC[CH]CN1 + [H] (hydrogen atom) | 100.6
C-H: SC1[CH]CCCN1 + [H] (hydrogen atom) | 99.2
C-H: SC1C[CH]CCN1 + [H] (hydrogen atom) | 99.0
N-H: SC1CCCC[N]1 + [H] (hydrogen atom) | 96.7
C-H: SC1CCC[CH]N1 + [H] (hydrogen atom) | 92.3
C-H: S[C]1CCCCN1 + [H] (hydrogen atom) | 88.4
S-H: [S]C1CCCCN1 + [H] (hydrogen atom) | 87.2
C-S: [SH] (sulfanyl radical) + [CH]1CCCCN1 | 69.3

**Brn1cccc1**

C-H: Brn1[c]ccc1 + [H] (hydrogen atom) | 121.1
C-H: Brn1c[c]cc1 + [H] (hydrogen atom) | 119.0
Br-N: [Br] (bromine atom) + C1=C[N]C=C1 | 38.6